## Conformers, computed (isolated molecules, atoms numbered as in the SMILES, hydrogens last, machine-learned potential, ±0.4 kJ/mol)

### Cc1ccc(C[C@H](O)C(C)C)cc1

conformer: shape, ΔE (kJ/mol)
- 1: C4-C5-C6-C7 -81°; C5-C6-C7-O8 -57°; C6-C7-O8-H22 52°; C6-C7-C9-C10 179°, 0.0
- 2: C4-C5-C6-C7 -106°; C5-C6-C7-O8 -174°; C6-C7-O8-H22 175°; C6-C7-C9-C10 -175°, 6.0
- 3: C4-C5-C6-C7 -97°; C5-C6-C7-O8 -71°; C6-C7-O8-H22 170°; C6-C7-C9-C10 -72°, 9.0
- 4: C4-C5-C6-C7 124°; C5-C6-C7-O8 73°; C6-C7-O8-H22 61°; C6-C7-C9-C10 -178°, 9.6
- 5: C4-C5-C6-C7 -79°; C5-C6-C7-O8 65°; C6-C7-O8-H22 -65°; C6-C7-C9-C10 -151°, 10.8

### Cc1ccc(C[C@H](O)C=O)cc1

- 1: C4-C5-C6-C7 -105°; C5-C6-C7-O8 -172°; C6-C7-O8-H21 -125°; C6-C7-C9-O10 123°; hydrogen bond O8-H···O10 2.03 Å, 0.0
- 2: C4-C5-C6-C7 -77°; C5-C6-C7-O8 68°; C6-C7-O8-H21 -124°; C6-C7-C9-O10 126°; hydrogen bond O8-H···O10 2.05 Å, 0.3
- 3: C4-C5-C6-C7 -93°; C5-C6-C7-O8 -64°; C6-C7-O8-H21 -124°; C6-C7-C9-O10 123°; hydrogen bond O8-H···O10 2.05 Å, 3.0
- 4: C4-C5-C6-C7 88°; C5-C6-C7-O8 54°; C6-C7-O8-H21 -46°; C6-C7-C9-O10 -37°, 6.2

### Cc1ccc(C[C@H](O)CCl)cc1

- 1: C4-C5-C6-C7 -101°; C5-C6-C7-O8 -175°; C6-C7-O8-H21 -71°; C6-C7-C9-Cl10 64°, 0.0
- 2: C4-C5-C6-C7 -87°; C5-C6-C7-O8 61°; C6-C7-O8-H21 -49°; C6-C7-C9-Cl10 -62°, 1.0
- 3: C4-C5-C6-C7 -79°; C5-C6-C7-O8 -61°; C6-C7-O8-H21 50°; C6-C7-C9-Cl10 -67°, 2.9
- 4: C4-C5-C6-C7 -72°; C5-C6-C7-O8 70°; C6-C7-O8-H21 -174°; C6-C7-C9-Cl10 -178°, 3.3
- 5: C4-C5-C6-C7 -101°; C5-C6-C7-O8 -68°; C6-C7-O8-H21 -178°; C6-C7-C9-Cl10 179°, 4.6

### Cc1ccc(C[C@H](O)F)cc1

- 1: C4-C5-C6-C7 -94°; C5-C6-C7-O8 53°; C6-C7-O8-H20 -46°, 0.0
- 2: C4-C5-C6-C7 82°; C5-C6-C7-O8 53°; C6-C7-O8-H20 -46°, 0.1
- 3: C4-C5-C6-C7 -95°; C5-C6-C7-O8 -72°; C6-C7-O8-H20 170°, 4.7
- 4: C4-C5-C6-C7 -83°; C5-C6-C7-O8 -177°; C6-C7-O8-H20 176°, 5.4
- 5: C4-C5-C6-C7 -78°; C5-C6-C7-O8 -63°; C6-C7-O8-H20 -45°, 8.5